Distorted molecules, calculated positions (Å), relaxed positions (Å), forces (eV/Å, ±0.009) and work on the way back, half of force times distance (eV). Atoms in the order of the SMILES, hydrogens last

## COc1ccc(CCO)[nH]1

atom x y z x0 y0 z0 Fx Fy Fz work
C1 -0.76 -3.58 -1.00 -0.50 -3.51 -0.99 7.14 0.13 -4.97 0.91
O2 -0.81 -2.25 -1.02 -0.89 -2.15 -1.08 -11.18 -6.50 -11.34 0.46
C3 -0.28 -1.53 -0.34 -0.26 -1.36 -0.18 10.43 15.11 15.66 2.64
C4 0.61 -1.64 0.81 0.69 -1.59 0.78 -0.35 0.12 -1.39 0.01
C5 0.87 -0.30 1.43 0.96 -0.32 1.38 4.58 -5.39 4.13 0.16
C6 0.35 0.69 0.83 0.18 0.62 0.77 -4.42 -3.93 -5.04 0.66
C7 0.05 2.03 0.96 0.04 2.09 1.00 2.75 2.70 3.54 0.14
C8 0.16 2.77 -0.27 0.25 2.92 -0.25 6.26 7.29 3.48 0.86
O9 -0.75 2.73 -1.14 -0.84 2.65 -1.14 -6.29 -4.22 0.43 0.45
N10 -0.48 0.00 -0.23 -0.58 -0.03 -0.18 1.77 -3.30 0.42 -0.03
H11 -1.11 -4.21 -1.79 -1.07 -4.04 -1.75 -0.98 0.69 -0.54 0.03
H12 -0.61 -3.99 -0.15 -0.73 -3.91 0.00 -0.64 -2.49 6.32 0.41
H13 0.55 -3.54 -1.16 0.56 -3.61 -1.19 -2.51 -1.45 -0.32 0.04
H14 1.22 -2.53 1.06 1.13 -2.54 1.03 -0.63 0.47 0.02 0.03
H15 1.59 -0.29 2.37 1.65 -0.13 2.18 -1.62 0.27 -2.18 0.18
H16 -0.92 2.21 1.28 -0.95 2.33 1.40 -1.95 0.18 1.52 0.13
H17 0.90 2.44 1.79 0.78 2.38 1.74 -2.57 -0.60 -2.20 0.23
H18 0.35 4.06 0.24 0.26 3.98 0.01 -0.83 -2.81 -1.31 0.30
H19 1.13 2.68 -0.64 1.20 2.66 -0.72 1.71 -0.56 -0.92 0.10
H20 -0.72 3.21 -1.88 -0.70 3.14 -1.95 0.91 2.87 -3.75 0.04
H21 -1.11 0.45 -0.79 -1.16 0.43 -0.86 -1.59 1.42 -1.57 0.08

Sum of the work: 7.84 eV. Energy above the relaxed shape: 8.35 eV

## COC(=O)c1ccc(O[N+](=O)[O-])cc1

atom x y z x0 y0 z0 Fx Fy Fz work
C1 0.87 -2.32 -3.17 0.74 -2.21 -3.45 -3.92 3.35 -7.89 1.54
O2 0.39 -1.21 -2.48 0.39 -1.21 -2.48 0.85 -0.63 1.97 0.00
C3 0.84 -1.47 -1.25 0.84 -1.47 -1.25 -0.38 1.35 1.78 0.00
O4 1.48 -2.45 -0.96 1.48 -2.45 -0.96 -0.05 0.10 0.03 0.00
C5 0.44 -0.41 -0.28 0.44 -0.41 -0.28 0.08 -0.10 0.13 0.00
C6 0.83 -0.58 1.05 0.83 -0.58 1.05 -0.01 0.02 0.02 0.00
C7 0.48 0.37 2.00 0.48 0.37 2.00 0.02 -0.01 0.00 0.00
C8 -0.25 1.48 1.60 -0.25 1.48 1.60 -0.02 0.01 -0.01 0.00
O9 -0.53 2.48 2.53 -0.53 2.48 2.53 0.01 0.00 0.00 0.00
N10 -1.81 2.29 3.18 -1.81 2.29 3.18 0.00 -0.02 -0.02 0.00
O11 -2.46 1.34 2.85 -2.46 1.34 2.85 0.00 -0.01 0.00 0.00
O12 -2.03 3.15 3.98 -2.03 3.15 3.98 0.00 0.02 0.02 0.00
C13 -0.64 1.67 0.28 -0.64 1.67 0.28 0.00 0.02 0.01 0.00
C14 -0.29 0.71 -0.66 -0.29 0.71 -0.66 0.01 -0.03 -0.05 0.00
H15 1.82 -2.30 -3.53 1.82 -2.30 -3.53 2.90 -0.20 0.21 0.00
H16 0.31 -1.87 -4.39 0.31 -1.87 -4.39 1.50 -1.48 2.64 0.00
H17 0.32 -3.17 -3.16 0.32 -3.17 -3.16 -0.98 -2.42 1.15 0.00
H18 1.40 -1.45 1.32 1.40 -1.45 1.32 0.00 0.00 0.01 0.00
H19 0.77 0.27 3.04 0.77 0.27 3.04 0.00 0.00 0.01 0.00
H20 -1.21 2.55 0.01 -1.21 2.55 0.01 -0.01 0.00 0.00 0.00
H21 -0.59 0.83 -1.69 -0.59 0.83 -1.69 -0.01 0.02 0.00 0.00

Sum of the work: 1.54 eV. Energy above the relaxed shape: 2.03 eV

## NC(=O)CC(=O)O

atom x y z x0 y0 z0 Fx Fy Fz work
N1 1.39 -0.69 0.99 1.31 -0.70 1.10 -0.23 0.52 0.43 0.03
C2 0.10 -1.30 0.49 0.18 -1.23 0.57 9.76 -1.67 8.85 0.69
O3 -0.27 -2.33 0.90 -0.26 -2.32 0.88 -1.43 -2.72 0.51 -0.03
C4 -0.36 -0.48 -0.35 -0.51 -0.42 -0.52 -11.49 8.03 -16.51 2.51
C5 -0.36 1.03 -0.68 -0.35 1.07 -0.51 8.15 -3.22 7.87 0.65
O6 0.62 1.57 -0.17 0.60 1.70 -0.09 0.78 1.96 -1.04 0.08
O7 -1.32 1.63 -1.07 -1.40 1.68 -1.08 -6.90 0.44 -3.55 0.30
H8 1.82 -1.18 1.80 1.75 -1.21 1.84 -0.61 0.56 -0.99 -0.01
H9 1.64 0.39 0.87 1.56 0.25 0.90 -1.18 -3.37 0.13 0.29
H10 -1.61 -0.56 -0.61 -1.56 -0.68 -0.51 3.14 -1.09 0.96 0.19
H11 0.01 -0.58 -1.62 -0.11 -0.77 -1.48 -0.69 -1.09 3.25 0.37
H12 -1.26 2.56 -1.04 -1.21 2.62 -1.09 0.70 1.66 0.09 0.07

Sum of the work: 5.13 eV. Energy above the relaxed shape: 5.10 eV